Proton affinities (computed, isolated molecules, 298.15 K, ±0.03 eV)

C#Cc1cccc(C(C)=O)n1

ion formed: atom | proton affinity (eV)
- C#Cc1cccc(C(C)=O)[nH+]1: N | 9.644
- C#Cc1cccc(C(C)=[OH+])n1: O | 9.043

CC(=O)OC1CCCC1c1ccccc1

- CC(=[OH+])OC1CCCC1c1ccccc1: O | 9.064
- CC(=O)[OH+]C1CCCC1c1ccccc1: O | 8.385

CS(=O)(=O)C(F)Cc1ccc(C(F)(F)F)cc1

- CS(=O)(=[OH+])C(F)Cc1ccc(C(F)(F)F)cc1: O | 8.353

CC(C)(C)c1cc(S)nnc1C(C)(C#N)CO

- CC(C)(C)c1cc(S)n[nH+]c1C(C)(C#N)CO: N | 9.737
- CC(C)(C)c1cc(S)[nH+]nc1C(C)(C#N)CO: N | 9.469
- CC(C)(C)c1cc(S)nnc1C(C)(C#[NH+])CO: N | 8.428
- CC(C)(C)c1cc([SH2+])nnc1C(C)(C#N)CO: S | 7.811